## Computed reaction enthalpies from bond strengths (isolated molecules, 298.15 K, bond dissociation enthalpies in kJ/mol, ±3 kJ/mol)

C#CC(=N)Cc1ccc(C(F)(F)F)cc1 + hydrogen sulfide (S) → FC(F)(F)c1ccc(S)cc1 + C#CC(C)=N: ΔH 17.0 kJ/mol
  broken: C-C in C#CC(=N)Cc1ccc(C(F)(F)F)cc1 393.7, S-H in hydrogen sulfide (S) 380.5
  formed: C-S in FC(F)(F)c1ccc(S)cc1 368.2, C-H in C#CC(C)=N 389.0

CC(C)c1cccnc1S(C)(=O)=O + chloromethane (CCl) → dimethyl sulfone (CS(C)(=O)=O) + CC(C)c1cccnc1Cl: ΔH -19.3 kJ/mol
  broken: S-C in CC(C)c1cccnc1S(C)(=O)=O 315.6, C-Cl in chloromethane (CCl) 349.7
  formed: S-C in dimethyl sulfone (CS(C)(=O)=O) 302.3, C-Cl in CC(C)c1cccnc1Cl 382.3